Binding of pairs of molecules (calculated, gas phase, best geometry found, against the relaxed molecules far apart, ±0.4 kJ/mol)

| pair | binding energy (kJ/mol) | closest contact |
| --- | --- | --- |
| O=C(O)CNO with methylamine (CN) | 47 | H···N 1.68 Å |
| [O-][N+]#CCF with benzonitrile (N#Cc1ccccc1) | 32 | O···H 2.33 Å |
| C[SiH2]C(F)F with methanol (CO) | 17 | H···O 2.43 Å |
| c1cnc[nH]1 with nitromethane (C[N+](=O)[O-]) | 28 | N···H 2.40 Å |
| acetamide (CC(N)=O) with phenol (Oc1ccccc1) | 51 | O···H 1.77 Å |
| CO[C@@H](C)Br with formamide (NC=O) | 22 | O···H 2.04 Å |
| CCC[N+](=O)[O-] with pyridine (c1ccncc1) | 22 | O···H 2.42 Å |
| N#C[C@@H]1O[C@@H]1[SiH3] with dimethylamine (CNC) | 23 | O···H 2.30 Å |